Distorted molecules: calculated positions (nm), relaxed positions (nm), forces (kJ/mol/nm, ±9) and work on the way back, half of force times distance (kJ/mol); atoms in the order of the SMILES, hydrogens last

COc1ccc(CC(=O)/N=C/C(=O)O)cc1

Positions:
C1 -0.3400 -0.1965 0.1431
O2 -0.2350 -0.2705 0.1431
C3 -0.1295 -0.1767 0.0377
C4 -0.1655 -0.0575 -0.0241
C5 -0.0731 0.0082 -0.1054
C6 0.0541 -0.0430 -0.1265
C7 0.1568 0.0321 -0.2074
C8 0.2588 0.0930 -0.1137
O9 0.3734 0.0579 -0.1041
N10 0.2077 0.2007 -0.0367
C11 0.1573 0.1780 0.0774
C12 0.1019 0.2938 0.1558
O13 0.0492 0.2784 0.2624
O14 0.1155 0.4126 0.0967
C15 0.0887 -0.1633 -0.0638
C16 -0.0016 -0.2295 0.0172
H17 -0.3344 -0.0986 0.1909
H18 -0.3885 -0.2669 0.2099
H19 -0.3972 -0.1887 0.0506
H20 -0.2635 -0.0145 -0.0101
H21 -0.1018 0.1013 -0.1527
H22 0.1091 0.1115 -0.2648
H23 0.2109 -0.0337 -0.2752
H24 0.1499 0.0802 0.1244
H25 0.1610 0.3974 0.0124
H26 0.1876 -0.2045 -0.0783
H27 0.0243 -0.3225 0.0658

Relaxed positions:
C1 -0.3400 -0.1965 0.1431
O2 -0.2107 -0.2488 0.1187
C3 -0.1295 -0.1767 0.0377
C4 -0.1655 -0.0575 -0.0241
C5 -0.0731 0.0082 -0.1054
C6 0.0541 -0.0430 -0.1265
C7 0.1568 0.0321 -0.2074
C8 0.2588 0.0930 -0.1137
O9 0.3734 0.0579 -0.1041
N10 0.2077 0.2007 -0.0367
C11 0.1573 0.1780 0.0774
C12 0.1019 0.2938 0.1558
O13 0.0492 0.2784 0.2624
O14 0.1155 0.4126 0.0967
C15 0.0887 -0.1633 -0.0638
C16 -0.0016 -0.2295 0.0172
H17 -0.3344 -0.0986 0.1909
H18 -0.3885 -0.2669 0.2099
H19 -0.3972 -0.1887 0.0506
H20 -0.2635 -0.0145 -0.0101
H21 -0.1018 0.1013 -0.1527
H22 0.1091 0.1115 -0.2648
H23 0.2109 -0.0337 -0.2752
H24 0.1499 0.0802 0.1244
H25 0.1610 0.3974 0.0124
H26 0.1876 -0.2045 -0.0783
H27 0.0243 -0.3225 0.0658

Forces:
C1 -5046 809 1733
O2 8486 1099 -4435
C3 -301 -1906 1314
C4 -599 -559 612
C5 51 5 -29
C6 5 -151 95
C7 5 4 -48
C8 43 38 87
O9 -46 -7 -30
N10 0 -28 -54
C11 0 24 33
C12 -33 8 70
O13 27 -4 -51
O14 -1 -13 -11
C15 72 155 -123
C16 -758 -331 524
H17 203 184 39
H18 -2142 710 510
H19 45 5 -281
H20 -51 23 6
H21 -30 -28 32
H22 2 -12 6
H23 -19 -4 11
H24 2 -9 9
H25 9 15 -8
H26 16 -20 4
H27 59 -7 -18

Work:
C1 0.0
O2 169.1
C3 0.0
C4 0.0
C5 0.0
C6 0.0
C7 0.0
C8 0.0
O9 0.0
N10 0.0
C11 0.0
C12 0.0
O13 0.0
O14 0.0
C15 0.0
C16 0.0
H17 0.0
H18 0.0
H19 0.0
H20 0.0
H21 0.0
H22 0.0
H23 0.0
H24 0.0
H25 0.0
H26 0.0
H27 0.0

Sum of the work: 169.1 kJ/mol. Energy above the relaxed shape: 225.9 kJ/mol

C[C@@H]1C[C@H]1c1ccc(F)cc1

Positions:
C1 -0.2467 0.1813 -0.1130
C2 -0.1114 0.1157 -0.1123
C3 -0.0875 -0.0065 -0.1952
C4 -0.0945 -0.0180 -0.0445
C5 0.0266 -0.0487 0.0353
C6 0.0150 -0.1229 0.1529
C7 0.1260 -0.1528 0.2312
C8 0.2497 -0.1073 0.1902
F9 0.3579 -0.1354 0.2650
C10 0.2658 -0.0335 0.0742
C11 0.1538 -0.0048 -0.0026
H12 -0.3253 0.1062 -0.1228
H13 -0.2565 0.2506 -0.1965
H14 -0.2644 0.2364 -0.0207
H15 -0.0271 0.1827 -0.1014
H16 0.0093 -0.0203 -0.2409
H17 -0.1708 -0.0458 -0.2518
H18 -0.1855 -0.0614 -0.0052
H19 -0.0826 -0.1578 0.1840
H20 0.1156 -0.2216 0.3405
H21 0.3644 -0.0001 0.0453
H22 0.1665 0.0527 -0.0934

Relaxed positions:
C1 -0.2467 0.1813 -0.1130
C2 -0.1114 0.1157 -0.1123
C3 -0.0875 -0.0065 -0.1952
C4 -0.0945 -0.0180 -0.0445
C5 0.0266 -0.0487 0.0353
C6 0.0150 -0.1229 0.1529
C7 0.1260 -0.1528 0.2312
C8 0.2497 -0.1073 0.1902
F9 0.3579 -0.1354 0.2650
C10 0.2658 -0.0335 0.0742
C11 0.1538 -0.0048 -0.0026
H12 -0.3253 0.1062 -0.1228
H13 -0.2565 0.2506 -0.1965
H14 -0.2644 0.2364 -0.0207
H15 -0.0271 0.1827 -0.1014
H16 0.0093 -0.0203 -0.2409
H17 -0.1708 -0.0458 -0.2518
H18 -0.1855 -0.0614 -0.0052
H19 -0.0826 -0.1578 0.1840
H20 0.1173 -0.2101 0.3223
H21 0.3644 -0.0001 0.0453
H22 0.1665 0.0527 -0.0934

Forces:
C1 -20 -36 1
C2 -17 12 5
C3 -26 -10 1
C4 15 -6 2
C5 72 34 -34
C6 -104 -119 178
C7 -370 -1968 3108
C8 91 -123 221
F9 1 18 -32
C10 -19 -9 -2
C11 -20 4 -17
H12 17 16 3
H13 5 11 -9
H14 2 4 0
H15 3 -3 2
H16 16 -3 -7
H17 10 8 10
H18 -12 -4 8
H19 13 5 -14
H20 365 2179 -3449
H21 -24 -9 20
H22 0 -1 7

Work:
C1 0.0
C2 0.0
C3 0.0
C4 0.0
C5 0.0
C6 0.0
C7 0.0
C8 0.0
F9 0.0
C10 0.0
C11 0.0
H12 0.0
H13 0.0
H14 0.0
H15 0.0
H16 0.0
H17 0.0
H18 0.0
H19 0.0
H20 44.2
H21 0.0
H22 0.0

Sum of the work: 44.2 kJ/mol. Energy above the relaxed shape: 54.1 kJ/mol